**Conformers of C/N=C(\CSC)c1ccc(C#N)cc1, calculated (isolated molecules, atoms numbered as in the SMILES, hydrogens last, from a machine-learned potential, ±0.4 kJ/mol)**

| conformer | shape | relative energy (kJ/mol) |
| --- | --- | --- |
| 1 | N2-C3-C4-S5 90°; C3-C4-S5-C6 -178°; N2-C3-C7-C8 17° | 0.00 |
| 2 | N2-C3-C4-S5 -89°; C3-C4-S5-C6 -179°; N2-C3-C7-C8 160° | 0.12 |
| 3 | N2-C3-C4-S5 111°; C3-C4-S5-C6 -61°; N2-C3-C7-C8 168° | 0.17 |
| 4 | N2-C3-C4-S5 82°; C3-C4-S5-C6 66°; N2-C3-C7-C8 -14° | 3.10 |